A relaxed molecule: computed positions (Å); atoms in the order of the SMILES, hydrogens last

20
C9H9ClS
Cl -4.276 -0.713 -1.557
C -3.383 -0.242 -0.072
C -1.961 0.013 -0.382
C -1.167 1.088 -0.267
C 0.058 0.381 -0.818
C 1.237 0.254 0.084
C 2.564 0.281 -0.246
C 3.423 0.091 0.872
C 2.730 -0.075 2.035
S 1.038 0.005 1.779
C -0.879 -0.876 -0.955
H -3.869 0.645 0.325
H -3.503 -1.069 0.622
H -1.319 2.095 0.093
H 0.396 0.760 -1.784
H 2.908 0.436 -1.258
H 4.500 0.085 0.815
H 3.121 -0.230 3.026
H -0.578 -1.718 -0.333
H -1.043 -1.211 -1.979

Bonds of each atom but hydrogen, with their lengths:
Cl1: C2 1.796
C2: Cl1 1.796, C3 1.478, H12 1.087, H13 1.086
C3: C2 1.478, C4 1.341, C11 1.513
C4: C3 1.341, C5 1.518, H14 1.080
C5: C4 1.518, C6 1.490, C11 1.574, H15 1.091
C6: C5 1.490, C7 1.368, S10 1.725
C7: C6 1.368, C8 1.423, H16 1.080
C8: C7 1.423, C9 1.364, H17 1.079
C9: C8 1.364, S10 1.713, H18 1.077
S10: C6 1.725, C9 1.713
C11: C3 1.513, C5 1.574, H19 1.089, H20 1.090

Double bond: C3=C4
Aromatic bonds: C6:C7, C6:S10, C7:C8, C8:C9, C9:S10

SMILES: ClCC1=C[C@@H](c2cccs2)C1